Computed conformers (gas phase, atoms numbered as in the SMILES, hydrogens last, ±0.4 kJ/mol):

**COCCSSCOC(C)=O**

| conformer | shape | ΔE (kJ/mol) |
| --- | --- | --- |
| 1 | C1-O2-C3-C4 -179°; O2-C3-C4-S5 79°; C3-C4-S5-S6 -84°; C4-S5-S6-C7 88°; S5-S6-C7-O8 63° | 0.00 |
| 2 | C1-O2-C3-C4 180°; O2-C3-C4-S5 59°; C3-C4-S5-S6 60°; C4-S5-S6-C7 -93°; S5-S6-C7-O8 103° | 1.58 |
| 3 | C1-O2-C3-C4 79°; O2-C3-C4-S5 179°; C3-C4-S5-S6 70°; C4-S5-S6-C7 87°; S5-S6-C7-O8 -80° | 4.36 |
| 4 | C1-O2-C3-C4 176°; O2-C3-C4-S5 60°; C3-C4-S5-S6 55°; C4-S5-S6-C7 -94°; S5-S6-C7-O8 173° | 4.66 |
| 5 | C1-O2-C3-C4 82°; O2-C3-C4-S5 -177°; C3-C4-S5-S6 71°; C4-S5-S6-C7 87°; S5-S6-C7-O8 -74° | 8.87 |

**CS[C@@H]1C(=O)OC[C@@H]1c1ccc(F)cc1**

| conformer | shape | ΔE (kJ/mol) |
| --- | --- | --- |
| 1 | C1-S2-C3-C4 -63°; C7-C8-C9-C10 -173° | 0.00 |
| 2 | C1-S2-C3-C4 45°; C7-C8-C9-C10 156° | 0.78 |
| 3 | C1-S2-C3-C4 -73°; C7-C8-C9-C10 143° | 1.64 |
| 4 | C1-S2-C3-C4 -160°; C7-C8-C9-C10 -38° | 4.83 |

**CP(C)[C@@]12CCN[C@@]13CCSCN[C@@H]3S[C@H](C(C)(C)C)O2**

| conformer | shape | ΔE (kJ/mol) |
| --- | --- | --- |
| 1 | C1-P2-C4-C5 165°; S15-C16-C17-C18 177°; P2 on C4 axial; C5 on C4 equatorial; N7 on C8 axial; C9 on C8 equatorial; N13 on C14 equatorial; C17 on C16 equatorial | 0.00 |
| 2 | C1-P2-C4-C5 66°; S15-C16-C17-C18 57°; hydrogen bond N13-H···N7 2.08 Å | 3.86 |
| 3 | C1-P2-C4-C5 -46°; S15-C16-C17-C18 -58°; hydrogen bond N13-H···N7 2.22 Å | 5.43 |
| 4 | C1-P2-C4-C5 174°; S15-C16-C17-C18 60° | 11.37 |
| 5 | C1-P2-C4-C5 -40°; S15-C16-C17-C18 175°; P2 on C4 axial; C5 on C4 equatorial; N7 on C8 axial; C9 on C8 equatorial; N13 on C14 equatorial; C17 on C16 equatorial | 11.52 |

**CP(C)[C@@]12CCN[C@@]13CCSCN[C@H]3S[C@@H](C(C)(C)C)O2**

| conformer | shape | ΔE (kJ/mol) |
| --- | --- | --- |
| 1 | C1-P2-C4-C5 68°; S15-C16-C17-C18 -171° | 0.00 |
| 2 | C1-P2-C4-C5 -38°; S15-C16-C17-C18 -57°; P2 on C4 equatorial; C5 on C4 axial; N7 on C8 equatorial; C9 on C8 axial; N13 on C14 equatorial; C17 on C16 equatorial | 1.25 |
| 3 | C1-P2-C4-C5 160°; S15-C16-C17-C18 -175° | 2.08 |
| 4 | C1-P2-C4-C5 62°; S15-C16-C17-C18 -61° | 4.97 |
| 5 | C1-P2-C4-C5 65°; S15-C16-C17-C18 -57° | 9.61 |